Electron affinities of radicals, calculated (gas phase, 298.15 K, ±0.5 kcal/mol)

radical: anion, electron affinity (kcal/mol)
- [CH2]S(=O)(=O)c1ccnc(O)n1: [CH2-]S(=O)(=O)c1ccnc(O)n1, 64.0
- CS(=O)(=O)c1ccnc([O])n1: CS(=O)(=O)c1ccnc([O-])n1, 90.4
- CC(C)C(O)COP([O])(=O)O: CC(C)C(O)COP(=O)([O-])O, 110.4